**Tautomers, calculated (gas phase, 298.15 K, ±0.4 kcal/mol)**

| tautomer A | tautomer B | ΔH (A to B) (kcal/mol) | ΔG (A to B) (kcal/mol) | B at equilibrium (%) |
| --- | --- | --- | --- | --- |
| CC(S)N=O | C=C(S)NO | -2.5 | -2.0 | 97 |
| CC(S)N=O | CC(=S)NO | -19.5 | -19.0 | >99 |
| CC(S)N=O | CC(S)=NO | -20.7 | -20.3 | >99 |
| CC(=O)C=C(O)CF | CC(=O)CC(=O)CF | 3.3 | 2.5 | 1 |
| CC(=O)C=C(O)CF | CC(=O)CC(O)=CF | 12.9 | 12.3 | <1 |
| CC(=O)C=C(O)CF | C=C(O)CC(=O)CF | 14.9 | 14.6 | <1 |
| CC(=O)C=C(O)CF | C=C(O)C=C(O)CF | 17.9 | 18.1 | <1 |
| ONc1ccco1 | O=NC1CC=CO1 | 17.6 | 17.8 | <1 |
| ONc1ccco1 | ON=C1CC=CO1 | -1.9 | -1.6 | 94 |
| CSc1nc(F)c[nH]1 | CSc1ncc(F)[nH]1 | 4.6 | 4.6 | <1 |
| Sc1ccnnc1 | S=C1C=CN=NC1 | 27.5 | 27.3 | <1 |
| Sc1ccnnc1 | S=c1cc[nH]nc1 | -0.6 | -0.1 | 55 |
| COCC(=O)OC(C)=O | COC=C(O)OC(C)=O | 18.3 | 17.9 | <1 |
| COCC(=O)OC(C)=O | C=C(O)OC(O)=COC | 42.0 | 41.9 | <1 |
| COCC(=O)OC(C)=O | C=C(O)OC(=O)COC | 18.9 | 19.6 | <1 |
| Nc1nnc(N)o1 | N=c1[nH][nH]c(=N)o1 | 13.9 | 14.3 | <1 |
| Nc1nnc(N)o1 | N=c1[nH]nc(N)o1 | 5.2 | 4.8 | <1 |
| NCNC(=O)C(N)S | N=C(S)C(O)NCN | 17.6 | 18.0 | <1 |
| NCNC(=O)C(N)S | NCNC(O)C(N)=S | 9.1 | 9.5 | <1 |
| NCNC(=O)C(N)S | NCNC(O)=C(N)S | 18.1 | 18.3 | <1 |
| NCNC(=O)C(N)S | NCN=C(O)C(N)S | 14.5 | 14.5 | <1 |
| CN(C)c1nc[nH]n1 | CN(C)c1ncn[nH]1 | 0.7 | 0.5 | 31 |
| CN(C)c1nc[nH]n1 | CN(C)c1nnc[nH]1 | 7.8 | 7.6 | <1 |
| CSCCCOC(C)=O | C=C(O)OCCCSC | 25.7 | 25.9 | <1 |
| CSC1OC1CC(=O)O | CSC1OC1C=C(O)O | 18.7 | 19.2 | <1 |
| CCC(=O)NC[N+](=O)[O-] | CC=C(O)NC=[N+]([O-])O | 34.4 | 33.3 | <1 |
| CCC(=O)NC[N+](=O)[O-] | CC=C(O)NC[N+](=O)[O-] | 24.1 | 24.9 | <1 |
| CCC(=O)NC[N+](=O)[O-] | CCC(O)=NC=[N+]([O-])O | 18.0 | 19.1 | <1 |
| CCC(=O)NC[N+](=O)[O-] | CCC(=O)NC=[N+]([O-])O | 10.1 | 10.0 | <1 |